# Conformers (calculated, isolated molecules, atoms numbered as in the SMILES, hydrogens last, machine-learned potential, ±0.1 kcal/mol)

## CS(=O)(=O)C[C@H](C(=O)O)[N+](=O)[O-]

conformer: shape, energy above the lowest (kcal/mol)
1: C1-S2-C5-C6 -102°; S2-C5-C6-C7 -169°; C5-C6-C7-O8 -109°; C6-C7-O9-H19 -179°; C5-C6-N10-O11 -160°, 0.00
2: C1-S2-C5-C6 -109°; S2-C5-C6-C7 63°; C5-C6-C7-O8 31°; C6-C7-O9-H19 6°; C5-C6-N10-O11 164°; hydrogen bond O9-H···O11 1.72 Å, 0.41
3: C1-S2-C5-C6 175°; S2-C5-C6-C7 -79°; C5-C6-C7-O8 -44°; C6-C7-O9-H19 -179°; C5-C6-N10-O11 154°, 0.62
4: C1-S2-C5-C6 178°; S2-C5-C6-C7 -161°; C5-C6-C7-O8 23°; C6-C7-O9-H19 -179°; C5-C6-N10-O11 -133°, 0.79
5: C1-S2-C5-C6 -165°; S2-C5-C6-C7 -159°; C5-C6-C7-O8 -114°; C6-C7-O9-H19 180°; C5-C6-N10-O11 -152°, 1.65

## NC(=O)[C@H]1CC[C@H]([C@H]2CO2)C1

1: H12-N1-C2-O3 -174°; N1-C2-C4-C5 96°; C6-C7-C8-C9 -140°, 0.00
2: H12-N1-C2-O3 -9°; N1-C2-C4-C5 152°; C6-C7-C8-C9 99°, 0.24
3: H12-N1-C2-O3 -9°; N1-C2-C4-C5 162°; C6-C7-C8-C9 97°, 0.32
4: H12-N1-C2-O3 -5°; N1-C2-C4-C5 145°; C6-C7-C8-C9 97°, 0.38
5: H12-N1-C2-O3 2°; N1-C2-C4-C5 156°; C6-C7-C8-C9 -142°, 0.49